**Computed reaction thermochemistry (isolated molecules, 298.15 K, from a machine-learned potential, ±0.03 eV)**

reaction                                     reaction enthalpy (eV)  ΔG (eV)  log10 K
CC#Cc1ccncn1 + ClCl = CC#Cc1ccnc(Cl)n1 + Cl  -1.289                  -1.268   21.4